Conformers (calculated, gas phase, atoms numbered as in the SMILES, hydrogens last, from a machine-learned potential, ±0.4 kJ/mol)

C=C(C)[C@@H]1CC[C@H](O)C1=O:

conformer: shape | relative energy (kJ/mol)
1: C1-C2-C4-C5 13°; C6-C7-O8-H22 -142°; hydrogen bond O8-H···O10 2.24 Å | 0.0
2: C1-C2-C4-C5 -125°; C6-C7-O8-H22 -135°; hydrogen bond O8-H···O10 2.19 Å | 0.7
3: C1-C2-C4-C5 -118°; C6-C7-O8-H22 -165° | 5.0
4: C1-C2-C4-C5 106°; C6-C7-O8-H22 -167° | 11.3
5: C1-C2-C4-C5 114°; C6-C7-O8-H22 -65° | 21.6

C=C(C)[C@@H]1CC[C@@H](SC)C1=O:

1: C1-C2-C4-C5 14°; C6-C7-S8-C9 -180° | 0.0
2: C1-C2-C4-C5 7°; C6-C7-S8-C9 -174° | 4.5
3: C1-C2-C4-C5 102°; C6-C7-S8-C9 180° | 4.5
4: C1-C2-C4-C5 -116°; C6-C7-S8-C9 75° | 9.2
5: C1-C2-C4-C5 110°; C6-C7-S8-C9 -168° | 11.2

C=C(C)[C@@H]1CC[C@H](SC)C1=O:

1: C1-C2-C4-C5 -113°; C6-C7-S8-C9 -178° | 0.0
2: C1-C2-C4-C5 106°; C6-C7-S8-C9 179° | 5.4
3: C1-C2-C4-C5 8°; C6-C7-S8-C9 -74° | 9.5
4: C1-C2-C4-C5 7°; C6-C7-S8-C9 168° | 9.6
5: C1-C2-C4-C5 102°; C6-C7-S8-C9 169° | 10.7

C=C(C)[C@@H]1CC[C@H]([Si](C)(C)C)C1=O:

1: C1-C2-C4-C5 6°; C6-C7-Si8-C9 169° | 0.0
2: C1-C2-C4-C5 13°; C6-C7-Si8-C9 178° | 0.2
3: C1-C2-C4-C5 -115°; C6-C7-Si8-C9 -179° | 0.8
4: C1-C2-C4-C5 117°; C6-C7-Si8-C9 -179° | 4.8

C=C(C)[C@@H]1CC[C@@H](c2ccc(C#N)cc2)C1=O:

1: C1-C2-C4-C5 -116°; C6-C7-C8-C9 -179° | 0.0
2: C1-C2-C4-C5 11°; C6-C7-C8-C9 -179° | 0.1
3: C1-C2-C4-C5 9°; C6-C7-C8-C9 -171° | 2.4
4: C1-C2-C4-C5 118°; C6-C7-C8-C9 -178° | 3.9
5: C1-C2-C4-C5 122°; C6-C7-C8-C9 73° | 4.1

C=C(C)[C@@H]1CC[C@H](c2ccc(C#N)cc2)C1=O:

1: C1-C2-C4-C5 9°; C6-C7-C8-C9 117° | 0.0
2: C1-C2-C4-C5 -115°; C6-C7-C8-C9 176° | 2.6
3: C1-C2-C4-C5 104°; C6-C7-C8-C9 -2° | 4.8
4: C1-C2-C4-C5 9°; C6-C7-C8-C9 -7° | 5.3
5: C1-C2-C4-C5 -126°; C6-C7-C8-C9 -180° | 6.8